# Tautomeric equilibria, calculated (isolated molecules, 298.15 K, from a machine-learned potential, ±0.6 kcal/mol)

| tautomer A | tautomer B | ΔH (A to B) (kcal/mol) | ΔG (A to B) (kcal/mol) | B at equilibrium (%) |
| --- | --- | --- | --- | --- |
| C[Si](C)(C)c1ccc(C(N)=O)cc1N | C[Si](C)(C)c1ccc(C(=N)O)cc1N | 11.5 | 11.7 | <1 |
| C[Si](C)(C)c1cccc(NC(=O)O)c1 | C[Si](C)(C)c1cccc(N=C(O)O)c1 | 17.5 | 17.7 | <1 |